# Enthalpies of homolysis of C=CC(C(=O)O)C(=O)O, calculated (gas phase, 298.15 K, ±2 kJ/mol)

| bond | radicals formed | enthalpy of homolysis (kJ/mol) |
| --- | --- | --- |
| C-H | [CH]=CC(C(=O)O)C(=O)O + hydrogen atom, [H] | 466.3 |
| O-H | C=CC(C([O])=O)C(=O)O + hydrogen atom, [H] | 461.3 |
| C-H | C=[C]C(C(=O)O)C(=O)O + hydrogen atom, [H] | 460.8 |
| C-O | C=CC([C]=O)C(=O)O + hydroxyl radical, [OH] | 454.2 |
| C-C | vinyl radical, [CH]=C + O=C(O)[CH]C(=O)O | 379.8 |
| C-H | C=C[C](C(=O)O)C(=O)O + hydrogen atom, [H] | 341.8 |
| C-C | C=C[CH]C(=O)O + O=[C]O | 287.9 |